A distorted molecule, calculated positions (bohr) and forces (hartree/bohr, ±0.00018). Atoms in the order of the SMILES, hydrogens last

C=CO[C@H](Br)/C=C\CCl

Energy above the relaxed shape: 0.0370 hartree

C1: at (2.437, 4.433, 2.395); force (0.0007, -0.0003, 0.0003)
C2: at (0.215, 4.789, 1.281); force (-0.0007, 0.0003, -0.0004)
O3: at (-1.015, 3.193, -0.342); force (-0.0004, 0.0006, 0.0000)
C4: at (0.008, 0.830, -0.742); force (-0.0001, 0.0004, -0.0002)
Br5: at (2.948, 1.017, -3.098); force (0.0000, 0.0002, -0.0001)
C6: at (-1.971, -0.790, -1.899); force (0.0001, 0.0000, -0.0001)
C7: at (-2.117, -3.293, -1.634); force (0.0056, 0.0045, 0.0029)
C8: at (-0.245, -4.876, -0.258); force (0.0597, 0.0372, 0.0246)
Cl9: at (-1.606, -6.114, 2.594); force (0.0022, 0.0019, -0.0031)
H10: at (3.114, 5.885, 3.653); force (0.0000, 0.0001, 0.0000)
H11: at (3.621, 2.805, 2.083); force (-0.0001, 0.0001, -0.0001)
H12: at (-0.905, 6.469, 1.559); force (0.0001, -0.0001, 0.0000)
H13: at (0.820, 0.060, 0.979); force (-0.0005, 0.0004, -0.0001)
H14: at (-3.367, 0.225, -2.995); force (0.0000, -0.0001, 0.0001)
H15: at (-3.685, -4.286, -2.491); force (0.0000, -0.0013, 0.0002)
H16: at (0.307, -6.505, -1.377); force (0.0052, 0.0023, 0.0017)
H17: at (1.946, -3.535, 0.444); force (-0.0717, -0.0461, -0.0258)